# Bonds broken and formed, computed (gas phase, 298.15 K, bond dissociation enthalpies in kcal/mol, machine-learned potential, ±0.5 kcal/mol)

O=S(=O)(CBr)NCCO + [H][H] (hydrogen) -> Br (hydrogen bromide) + CS(=O)(=O)NCCO; broken Br-C in O=S(=O)(CBr)NCCO 68.9, H-H in [H][H] (hydrogen) 104.1; formed Br-H in Br (hydrogen bromide) 87.2, C-H in CS(=O)(=O)NCCO 104.2; ΔH 173.0 - 191.4 = -18.4 kcal/mol

CC(=O)c1cccc(NCC(C)(C)C)c1 + S (hydrogen sulfide) -> CC(=O)c1cccc(NCS)c1 + CC(C)C (isobutane); broken C-C in CC(=O)c1cccc(NCC(C)(C)C)c1 78.2, S-H in S (hydrogen sulfide) 90.9; formed C-S in CC(=O)c1cccc(NCS)c1 67.2, C-H in CC(C)C (isobutane) 96.8; ΔH 169.1 - 164.0 = 5.1 kcal/mol

N#CCC=Cc1ccccc1 + OO (hydrogen peroxide) -> N#CCC=CO + Oc1ccccc1 (phenol); broken C-C in N#CCC=Cc1ccccc1 117.5, O-O in OO (hydrogen peroxide) 50.1; formed C-O in N#CCC=CO 110.1, C-O in Oc1ccccc1 (phenol) 111.3; ΔH 167.6 - 221.4 = -53.8 kcal/mol

NC(=O)CNCCO + OO (hydrogen peroxide) -> NC(=O)CNO + OCCO (ethylene glycol); broken N-C in NC(=O)CNCCO 84.2, O-O in OO (hydrogen peroxide) 50.1; formed N-O in NC(=O)CNO 61.6, C-O in OCCO (ethylene glycol) 95.7; ΔH 134.3 - 157.3 = -23.0 kcal/mol